Calculated conformers (isolated molecules, atoms numbered as in the SMILES, hydrogens last, machine-learned potential, ±0.004 eV):

**CC(=O)N[C@@]1(C)[C@@](Br)(C#N)[C@@]1(CNc1cccnc1)C(F)(F)F**

| conformer | shape | ΔE (eV) |
| --- | --- | --- |
| 1 | C1-C2-N4-C5 176°; C2-N4-C5-C6 81°; C7-C11-C12-N13 -130°; C11-C12-N13-C14 -162°; C12-N13-C14-C15 -19°; hydrogen bond N13-H···O3 2.27 Å | 0.000 |
| 2 | C1-C2-N4-C5 174°; C2-N4-C5-C6 80°; C7-C11-C12-N13 -134°; C11-C12-N13-C14 138°; C12-N13-C14-C15 28°; hydrogen bond N13-H···O3 2.22 Å | 0.004 |
| 3 | C1-C2-N4-C5 177°; C2-N4-C5-C6 79°; C7-C11-C12-N13 -134°; C11-C12-N13-C14 139°; C12-N13-C14-C15 -154°; hydrogen bond N13-H···O3 2.24 Å | 0.009 |
| 4 | C1-C2-N4-C5 -172°; C2-N4-C5-C6 -74°; C7-C11-C12-N13 -137°; C11-C12-N13-C14 171°; C12-N13-C14-C15 -17° | 0.134 |
| 5 | C1-C2-N4-C5 -178°; C2-N4-C5-C6 -73°; C7-C11-C12-N13 -137°; C11-C12-N13-C14 168°; C12-N13-C14-C15 167° | 0.159 |

**CC(=O)N[C@@]1(C)[C@](Br)(C#N)[C@@]1(CNc1cccnc1)C(F)(F)F**

| conformer | shape | ΔE (eV) |
| --- | --- | --- |
| 1 | C1-C2-N4-C5 174°; C2-N4-C5-C6 81°; C7-C11-C12-N13 -130°; C11-C12-N13-C14 -160°; C12-N13-C14-C15 -20°; hydrogen bond N13-H···O3 2.27 Å | 0.000 |
| 2 | C1-C2-N4-C5 174°; C2-N4-C5-C6 81°; C7-C11-C12-N13 -130°; C11-C12-N13-C14 -162°; C12-N13-C14-C15 -21° | 0.000 |
| 3 | C1-C2-N4-C5 178°; C2-N4-C5-C6 80°; C7-C11-C12-N13 -130°; C11-C12-N13-C14 -161°; C12-N13-C14-C15 163°; hydrogen bond N13-H···O3 2.28 Å | 0.010 |
| 4 | C1-C2-N4-C5 176°; C2-N4-C5-C6 79°; C7-C11-C12-N13 -134°; C11-C12-N13-C14 136°; C12-N13-C14-C15 -153°; hydrogen bond N13-H···O3 2.25 Å | 0.024 |